Conformers, computed (isolated molecules, atoms numbered as in the SMILES, hydrogens last, from a machine-learned potential, ±0.4 kJ/mol)

CCO[C@@H]1[C@H](N)[C@@H](Sc2cccs2)CC[C@H]1[N+](=O)[O-]

{"conformer": "1", "shape": "C1-C2-O3-C4 180°; C2-O3-C4-C5 -95°; C4-C5-N6-H27 168°; C5-C7-S8-C9 -54°; C7-S8-C9-C10 111°; O3 on C4 equatorial; N6 on C5 axial; S8 on C7 axial; N17 on C16 equatorial", "delta_e_kj_per_mol": 0.00}
{"conformer": "2", "shape": "C1-C2-O3-C4 180°; C2-O3-C4-C5 -94°; C4-C5-N6-H27 166°; C5-C7-S8-C9 -59°; C7-S8-C9-C10 -77°; O3 on C4 equatorial; N6 on C5 axial; S8 on C7 axial; N17 on C16 equatorial", "delta_e_kj_per_mol": 1.02}
{"conformer": "3", "shape": "C1-C2-O3-C4 180°; C2-O3-C4-C5 -95°; C4-C5-N6-H27 50°; C5-C7-S8-C9 -62°; C7-S8-C9-C10 -78°; O3 on C4 equatorial; N6 on C5 axial; S8 on C7 axial; N17 on C16 equatorial", "delta_e_kj_per_mol": 1.11}
{"conformer": "4", "shape": "C1-C2-O3-C4 73°; C2-O3-C4-C5 -114°; C4-C5-N6-H27 51°; C5-C7-S8-C9 -60°; C7-S8-C9-C10 122°; O3 on C4 equatorial; N6 on C5 axial; S8 on C7 axial; N17 on C16 equatorial", "delta_e_kj_per_mol": 2.62}
{"conformer": "5", "shape": "C1-C2-O3-C4 -176°; C2-O3-C4-C5 -90°; C4-C5-N6-H27 47°; C5-C7-S8-C9 37°; C7-S8-C9-C10 93°; O3 on C4 equatorial; N6 on C5 axial; S8 on C7 axial; N17 on C16 equatorial", "delta_e_kj_per_mol": 8.63}

C1CC[C@@]23OCCC[C@@H]2CCC[C@H]3C1

{"conformer": "1", "shape": "O5 on C4 equatorial; C9 on C4 axial; C12 on C13 equatorial; C3 on C4 axial; C13 on C4 equatorial; C10 on C9 axial; C3 on C4 equatorial; O5 on C4 axial; C8 on C9 equatorial; C14 on C13 axial", "delta_e_kj_per_mol": 0.00}
{"conformer": "2", "shape": "differs in other angles", "delta_e_kj_per_mol": 24.88}